Computed geometry (gas phase, Å, at the energy minimum)

Nc1ccc([C@@H]2NC(=O)[C@H]2S)cc1, C9H10N2OS

Rotational constants (GHz): 1.576, 0.352, 0.314

23
Nc1ccc([C@@H]2NC(=O)[C@H]2S)cc1
C -0.96 -1.98 0.40
C -0.43 -0.76 0.77
C 0.89 1.33 0.27
H 1.65 1.66 -0.43
N 1.30 1.50 1.67
C 0.48 2.56 1.95
H -1.17 2.10 0.57
C -0.72 -2.50 -0.88
H 2.03 1.07 2.21
H -1.56 -2.55 1.10
H 1.06 4.38 -0.10
H -0.62 -0.38 1.77
H -2.03 -4.04 -0.74
H -1.31 -3.89 -2.23
O 0.36 3.27 2.91
C 0.36 -0.02 -0.11
C 0.07 -1.76 -1.76
C 0.60 -0.54 -1.37
C -0.15 2.47 0.54
H 0.28 -2.15 -2.75
S -0.15 3.94 -0.47
N -1.20 -3.75 -1.24
H 1.21 0.02 -2.07

O=C(O)[C@@H]1C(=O)N[C@@H]1CO, C5H7NO4

Rotational constants (GHz): 1.837, 1.332, 0.835

17
O=C(O)[C@@H]1C(=O)N[C@@H]1CO
H 1.21 0.34 1.33
C -0.63 1.53 -0.39
N -0.47 -1.63 0.49
C -1.50 -0.78 0.25
H -2.42 1.28 0.21
H 2.04 1.27 -0.54
H -0.96 -0.07 -1.74
C -0.65 0.05 -0.71
H -0.39 -2.41 1.13
C 1.64 -0.26 0.53
H 0.94 -1.45 -1.13
O -1.79 2.01 0.03
C 0.53 -0.88 -0.30
O 0.34 2.24 -0.53
H 2.22 -1.06 0.99
O -2.63 -0.67 0.66
O 2.52 0.48 -0.28

O=C(O)[C@@H]1C(=O)N[C@H]1CO, C5H7NO4

Rotational constants (GHz): 1.890, 1.029, 0.844

17
O=C(O)[C@@H]1C(=O)N[C@H]1CO
O 2.47 -0.40 -0.38
H 1.97 1.54 -0.14
C -0.74 -1.38 0.23
C 0.40 0.33 0.66
C -0.45 -0.08 -0.56
O -2.22 0.46 -2.00
H 0.15 -1.32 2.18
O -1.46 -2.32 0.09
C -1.68 0.74 -0.80
H 2.38 0.72 1.36
H 2.33 -1.24 0.06
H 0.11 -0.26 -1.48
O -2.16 1.52 -0.02
N 0.14 -1.01 1.22
H -3.04 0.97 -2.05
C 1.87 0.60 0.41
H -0.06 1.13 1.23

O=C(O)[C@@H]1C(=O)N[C@H]1O, C4H5NO4

Rotational constants (GHz): 2.229, 1.436, 1.067

14
O=C(O)[C@@H]1C(=O)N[C@H]1O
H -0.88 2.43 -0.68
N -0.75 1.52 -0.28
O 1.82 -0.81 -1.07
H 1.30 1.24 0.30
H 1.24 -3.02 -0.95
H -0.67 -0.98 1.00
O 0.16 1.39 1.94
C 0.86 -1.26 -0.49
H -0.75 1.26 2.21
O 0.57 -2.57 -0.42
C -1.13 0.29 -0.77
C 0.28 1.00 0.61
O -1.88 -0.06 -1.63
C -0.17 -0.43 0.22

O=C(O)[C@@H]1C(=O)N[C@@H]1c1ccc(F)cc1, C10H8FNO3

Rotational constants (GHz): 1.200, 0.373, 0.347

23
O=C(O)[C@@H]1C(=O)N[C@@H]1c1ccc(F)cc1
C -1.42 -1.15 1.12
H 0.50 3.63 -1.18
H 1.37 -1.22 -0.69
C -0.30 -0.79 2.04
O -0.62 0.27 2.81
C -1.32 -2.55 0.47
C 1.18 -0.16 -0.80
O 0.77 -1.34 2.07
C -1.27 -0.60 -0.35
H -1.11 -2.42 -1.68
N -1.12 -2.00 -0.76
H -2.39 -0.93 1.57
H -1.38 2.06 -0.71
H 0.17 0.46 3.34
C -0.13 0.31 -0.67
C -0.37 1.68 -0.81
H 3.24 0.35 -1.17
H -2.21 -0.15 -0.69
C 1.95 2.06 -1.19
C 0.67 2.57 -1.07
F 2.96 2.90 -1.45
C 2.23 0.71 -1.07
O -1.42 -3.67 0.87

O=C(O)[C@@H]1NC(=O)[C@H]1C(F)F, C5H5F2NO3

Rotational constants (GHz): 1.403, 0.965, 0.653

16
O=C(O)[C@@H]1NC(=O)[C@H]1C(F)F
F 0.59 1.03 -2.37
H -1.60 -0.58 1.97
O -1.66 -2.35 -0.29
H 2.77 1.25 1.60
C -0.00 -0.46 -0.66
H -0.46 1.45 0.40
F -1.52 0.89 -1.82
C 1.08 0.45 1.49
H 0.95 -0.98 -0.76
O 2.01 1.28 1.00
H -0.55 -0.57 -2.76
C -1.10 -1.33 -0.00
C -0.39 0.17 -1.97
O 1.21 -0.19 2.50
N -1.19 -0.47 1.06
C -0.14 0.43 0.61